## Tautomers (computed, isolated molecules, 298.15 K, from a machine-learned potential, ±0.4 kcal/mol)

tautomer A            tautomer B              ΔH (A to B) (kcal/mol)  ΔG (A to B) (kcal/mol)
CC(=O)c1csc(C(C)C)n1  C=C(O)C1=CSC(=C(C)C)N1  33.0                    32.4
CC(=O)c1csc(C(C)C)n1  CC(=O)C1=CSC(=C(C)C)N1  19.0                    17.2
CC(=O)c1csc(C(C)C)n1  C=C(O)c1csc(C(C)C)n1    10.5                    11.2
CC(=O)c1csc(C)n1      C=C(O)c1csc(C)n1        10.6                    11.4
CC(=O)c1csc(C)n1      C=C1NC(C(C)=O)=CS1      20.4                    20.3
CC(=O)c1csc(C)n1      C=C1NC(C(=C)O)=CS1      35.0                    36.1